Calculated conformers (gas phase, atoms numbered as in the SMILES, hydrogens last, machine-learned potential, ±0.1 kcal/mol)

CC(=O)Oc1cccc(C(=O)NCN)c1

{"conformer": "1", "shape": "C1-C2-O4-C5 178°; C2-O4-C5-C6 -131°; C8-C9-C10-O11 -23°; C9-C10-N12-C13 -176°; C10-N12-C13-N14 68°", "energy_above_the_lowest_kcal_per_mol": 0.00}
{"conformer": "2", "shape": "C1-C2-O4-C5 178°; C2-O4-C5-C6 -131°; C8-C9-C10-O11 -26°; C9-C10-N12-C13 -177°; C10-N12-C13-N14 -71°", "energy_above_the_lowest_kcal_per_mol": 0.24}
{"conformer": "3", "shape": "C1-C2-O4-C5 180°; C2-O4-C5-C6 -75°; C8-C9-C10-O11 -23°; C9-C10-N12-C13 -177°; C10-N12-C13-N14 67°", "energy_above_the_lowest_kcal_per_mol": 0.84}
{"conformer": "4", "shape": "C1-C2-O4-C5 -180°; C2-O4-C5-C6 126°; C8-C9-C10-O11 -15°; C9-C10-N12-C13 -177°; C10-N12-C13-N14 68°", "energy_above_the_lowest_kcal_per_mol": 1.02}
{"conformer": "5", "shape": "C1-C2-O4-C5 -180°; C2-O4-C5-C6 -129°; C8-C9-C10-O11 -24°; C9-C10-N12-C13 -176°; C10-N12-C13-N14 -164°", "energy_above_the_lowest_kcal_per_mol": 2.35}

CC(=O)Oc1cccc(C(=O)NCO)c1

{"conformer": "1", "shape": "C1-C2-O4-C5 179°; C2-O4-C5-C6 -131°; C8-C9-C10-O11 -24°; C9-C10-N12-C13 -175°; C10-N12-C13-O14 64°; hydrogen bond O14-H···O11 2.27 Å", "energy_above_the_lowest_kcal_per_mol": 0.00}
{"conformer": "2", "shape": "C1-C2-O4-C5 180°; C2-O4-C5-C6 60°; C8-C9-C10-O11 159°; C9-C10-N12-C13 -175°; C10-N12-C13-O14 64°; hydrogen bond O14-H···O11 2.29 Å", "energy_above_the_lowest_kcal_per_mol": 0.49}
{"conformer": "3", "shape": "C1-C2-O4-C5 179°; C2-O4-C5-C6 91°; C8-C9-C10-O11 159°; C9-C10-N12-C13 -176°; C10-N12-C13-O14 64°; hydrogen bond O14-H···O11 2.29 Å", "energy_above_the_lowest_kcal_per_mol": 0.73}
{"conformer": "4", "shape": "C1-C2-O4-C5 -180°; C2-O4-C5-C6 64°; C8-C9-C10-O11 22°; C9-C10-N12-C13 175°; C10-N12-C13-O14 -63°; hydrogen bond O14-H···O11 2.27 Å", "energy_above_the_lowest_kcal_per_mol": 0.75}
{"conformer": "5", "shape": "C1-C2-O4-C5 -180°; C2-O4-C5-C6 -133°; C8-C9-C10-O11 -28°; C9-C10-N12-C13 177°; C10-N12-C13-O14 -66°", "energy_above_the_lowest_kcal_per_mol": 0.76}

CC(=O)Oc1cccc(C(=O)NCS)c1

{"conformer": "1", "shape": "C1-C2-O4-C5 -179°; C2-O4-C5-C6 -130°; C8-C9-C10-O11 -26°; C9-C10-N12-C13 -174°; C10-N12-C13-S14 74°", "energy_above_the_lowest_kcal_per_mol": 0.00}
{"conformer": "2", "shape": "C1-C2-O4-C5 178°; C2-O4-C5-C6 58°; C8-C9-C10-O11 -160°; C9-C10-N12-C13 174°; C10-N12-C13-S14 -74°", "energy_above_the_lowest_kcal_per_mol": 0.56}
{"conformer": "3", "shape": "C1-C2-O4-C5 179°; C2-O4-C5-C6 -132°; C8-C9-C10-O11 17°; C9-C10-N12-C13 173°; C10-N12-C13-S14 -75°", "energy_above_the_lowest_kcal_per_mol": 0.83}
{"conformer": "4", "shape": "C1-C2-O4-C5 179°; C2-O4-C5-C6 58°; C8-C9-C10-O11 155°; C9-C10-N12-C13 174°; C10-N12-C13-S14 -76°", "energy_above_the_lowest_kcal_per_mol": 1.04}